Calculated proton affinities (isolated molecules, 298.15 K, machine-learned potential, ±0.02 eV)

CC#CC1=CC(CCO)C1:

ion formed: atom | proton affinity (eV)
CC#CC1=CC(CC[OH2+])C1: O | 8.647

CC#CC1=CC(CO)C1:

CC#CC1=CC(C[OH2+])C1: O | 8.447

CC(=O)C1=CC(B(O)O)C1:

CC(=[OH+])C1=CC(B(O)O)C1: O | 9.062
CC(=O)C1=CC(B(O)[OH2+])C1: O | 7.894

CC(=O)C1=CCC1:

CC(=[OH+])C1=CCC1: O | 8.877

CC(=O)C1C=C(C2CC2)C1:

CC(=[OH+])C1C=C(C2CC2)C1: O | 9.071